## Computed conformers (gas phase, atoms numbered as in the SMILES, hydrogens last, ±0.1 kcal/mol)

### C#Cc1cnc(S[C@@H]2CCC[C@@H]3C[C@@H]4CCCS[C@@]342)cn1

| conformer | shape | ΔE (kcal/mol) |
| --- | --- | --- |
| 1 | N5-C6-S7-C8 -4°; C6-S7-C8-C9 -82° | 0.00 |
| 2 | N5-C6-S7-C8 -6°; C6-S7-C8-C9 -76° | 2.07 |
| 3 | N5-C6-S7-C8 -6°; C6-S7-C8-C9 -115° | 2.34 |
| 4 | N5-C6-S7-C8 103°; C6-S7-C8-C9 -72° | 4.41 |

### C#Cc1cnc(S[C@@H]2CCC[C@@H]3C[C@H]4CCCS[C@]432)cn1

| conformer | shape | ΔE (kcal/mol) |
| --- | --- | --- |
| 1 | N5-C6-S7-C8 -2°; C6-S7-C8-C9 -79° | 0.00 |
| 2 | N5-C6-S7-C8 22°; C6-S7-C8-C9 -132° | 0.82 |
| 3 | N5-C6-S7-C8 23°; C6-S7-C8-C9 -128° | 0.83 |
| 4 | N5-C6-S7-C8 9°; C6-S7-C8-C9 52° | 1.98 |

### C#Cc1cnc2c(n1)NC[C@@H](C=C)C2

| conformer | shape | ΔE (kcal/mol) |
| --- | --- | --- |
| 1 | C10-C11-C12-C13 -118° | 0.00 |
| 2 | C10-C11-C12-C13 1° | 0.58 |

### C#Cc1cnc2c(n1)O[C@@H](N)[C@@H](C#N)CN2

| conformer | shape | ΔE (kcal/mol) |
| --- | --- | --- |
| 1 | O9-C10-N11-H20 -62° | 0.00 |
| 2 | O9-C10-N11-H20 -60° | 3.11 |
| 3 | O9-C10-N11-H20 -61° | 5.15 |
| 4 | O9-C10-N11-H20 78° | 5.18 |

### C#Cc1cnc2c(n1)O[C@@H](N)[C@H](C#N)CN2

| conformer | shape | ΔE (kcal/mol) |
| --- | --- | --- |
| 1 | O9-C10-N11-H20 56° | 0.00 |
| 2 | O9-C10-N11-H20 -56° | 1.46 |
| 3 | O9-C10-N11-H20 -59° | 1.73 |
| 4 | O9-C10-N11-H20 -60° | 2.18 |
| 5 | O9-C10-N11-H20 62° | 3.02 |

### C#Cc1cncc(/C=C/[C@@H]2CC[C@@H](CCO)C2)n1

| conformer | shape | ΔE (kcal/mol) |
| --- | --- | --- |
| 1 | C6-C7-C8-C9 179°; C8-C9-C10-C11 -121°; C12-C13-C14-C15 -65°; C13-C14-C15-O16 75°; C14-C15-O16-H34 -62° | 0.00 |
| 2 | C6-C7-C8-C9 -180°; C8-C9-C10-C11 -125°; C12-C13-C14-C15 -63°; C13-C14-C15-O16 -59°; C14-C15-O16-H34 -63° | 0.08 |
| 3 | C6-C7-C8-C9 179°; C8-C9-C10-C11 -3°; C12-C13-C14-C15 -62°; C13-C14-C15-O16 -175°; C14-C15-O16-H34 -61° | 0.31 |
| 4 | C6-C7-C8-C9 179°; C8-C9-C10-C11 128°; C12-C13-C14-C15 -171°; C13-C14-C15-O16 -179°; C14-C15-O16-H34 179° | 0.35 |
| 5 | C6-C7-C8-C9 -179°; C8-C9-C10-C11 -124°; C12-C13-C14-C15 -174°; C13-C14-C15-O16 176°; C14-C15-O16-H34 63° | 0.55 |